## Tautomeric equilibria, computed (gas phase, 298.15 K, ±1.2 to 3 kJ/mol)

tautomer A	tautomer B	ΔH (A to B) (kJ/mol)	ΔG (A to B) (kJ/mol)	B at equilibrium (%)
OC(=CCl)CS	O=C(CS)CCl	-26	-28	>99
OC(C=S)CCl	O=C(CS)CCl	-44	-47	>99
OC(=CS)CCl	O=C(CS)CCl	-22	-24	>99
OC(=CS)CS	O=C(CS)CS	-25	-26	>99
OC(C=S)CS	O=C(CS)CS	-52	-54	>99
O=[N+]([O-])CC(O)C=S	O=C(CS)C[N+](=O)[O-]	-43	-46	>99
[O-][N+](O)=C=C(O)CS	O=C(CS)C[N+](=O)[O-]	-189	-185	>99
O=[N+]([O-])CC(O)=CS	O=C(CS)C[N+](=O)[O-]	-17	-18	>99
O=C(C=[N+]([O-])O)CS	O=C(CS)C[N+](=O)[O-]	-17	-19	>99
O=[N+]([O-])CC(O)=C=[N+]([O-])O	O=C(C[N+](=O)[O-])C[N+](=O)[O-]	-181	-179	>99
O=C(C=[N+]([O-])O)C[N+](=O)[O-]	O=C(C[N+](=O)[O-])C[N+](=O)[O-]	-11	-14	>99
[O-][N+](O)=C=C(O)C=[N+]([O-])O	O=C(C[N+](=O)[O-])C[N+](=O)[O-]	-214	-212	>99
O=C(C=[N+]([O-])O)C=[N+]([O-])O	O=C(C[N+](=O)[O-])C[N+](=O)[O-]	-37	-42	>99
OC(=Cc1ccc(F)cc1)C[SiH3]	O=C(C[SiH3])Cc1ccc(F)cc1	-37	-36	>99
OC(=C[SiH3])Cc1ccc(F)cc1	O=C(C[SiH3])Cc1ccc(F)cc1	-38	-38	>99
OC(=Cc1ccc(Cl)cc1)CC1CO1	O=C(Cc1ccc(Cl)cc1)CC1CO1	-21	-25	>99
OC(=CC1CO1)Cc1ccc(Cl)cc1	O=C(Cc1ccc(Cl)cc1)CC1CO1	-25	-28	>99